Calculated bonds broken and formed (gas phase, 298.15 K, bond dissociation enthalpies in kJ/mol, ±2 kJ/mol)

CCC=CC(C)(C)C + methane, C → CC=CC(C)(C)C + ethane, CC
Broken: C-C in CCC=CC(C)(C)C 417.0, C-H in methane, C 438.0
Formed: C-C in CC=CC(C)(C)C 421.9, C-H in ethane, CC 422.8
ΔH = 855.0 - 844.7 = 10.3 kJ/mol

ClC1CCCC(c2ccccc2)C1 + chlorine, ClCl → hydrogen chloride, Cl + Clc1cccc(C2CCCC(Cl)C2)c1
Broken: H-C in ClC1CCCC(c2ccccc2)C1 470.8, Cl-Cl in chlorine, ClCl 242.0
Formed: H-Cl in hydrogen chloride, Cl 431.1, C-Cl in Clc1cccc(C2CCCC(Cl)C2)c1 405.5
ΔH = 712.8 - 836.6 = -123.8 kJ/mol